Bonds broken and formed, computed (gas phase, 298.15 K, bond dissociation enthalpies in kJ/mol, from a machine-learned potential, ±3 kJ/mol):

CC(C)c1ccc2c(N(C)C)c[nH]c2c1 + hydrogen sulfide (S) -> methanethiol (CS) + CCc1ccc2c(N(C)C)c[nH]c2c1: ΔH 22.9 kJ/mol
  broken: C-C in CC(C)c1ccc2c(N(C)C)c[nH]c2c1 315.3, S-H in hydrogen sulfide (S) 380.5
  formed: C-S in methanethiol (CS) 311.1, C-H in CCc1ccc2c(N(C)C)c[nH]c2c1 361.8